Calculated enthalpies of isomers (gas phase, 298.15 K)

C9H19NO (±0.5 kcal/mol):

isomer: ΔH relative to the lowest isomer listed (kcal/mol)
- CCOC1CCCNCCC1: 6.6
- C/N=C(\CCCO)C(C)(C)C: 0.0

C8H9F3O2 (±0.2 kcal/mol):

- O=C(/C=C/[C@H](O)C(F)(F)F)C1CC1: 0.6
- O=C(/C=C\[C@H](O)C(F)(F)F)C1CC1: 0.0

C5H10O5 (±0.5 kcal/mol):

- COOC[C@H](O)CC(=O)O: 66.6
- COCOC(=O)[C@H](O)CO: 21.4
- O=C(OCCO)OCCO: 13.9
- COC(=O)CC(O)(O)OC: 3.5
- O=C(O)[C@H](O)[C@@H](O)CCO: 1.5
- O=C(O)C[C@H](O)[C@H](O)CO: 0.0

C10H17NO (±0.2 kcal/mol):

- C=CC[C@@H]1CC[C@H](C(N)=O)CC1: 1.1
- C=CC[C@@H]1CC[C@@H](C(N)=O)CC1: 0.0

C7H8O (±0.18 kcal/mol):

- C#CCC(=C)/C=C\O: 0.3
- C#CCC(=C)/C=C/O: 0.0

C5H8N2S (±0.18 kcal/mol):

- N#C[C@H]1CNC[C@H]1S: 0.7
- N#C[C@H]1CNC[C@@H]1S: 0.0

C7H5N3O (±0.5 kcal/mol):

- N#Cc1cc(/C=N/O)ccn1: 47.5
- CC(=O)c1ccc(C#N)nn1: 35.6
- C#Cc1ncncc1C(N)=O: 34.1
- N#CNC(=O)c1ccccn1: 4.5
- Oc1nccc2nccnc12: 0.0

C11H14O2 (±0.2 kcal/mol):

- COC/C=C(\C)Oc1ccccc1: 0.6
- COC/C=C(/C)Oc1ccccc1: 0.0